Electron affinities of radicals, computed (isolated molecules, 298.15 K, ±0.5 kcal/mol):

radical	anion	electron affinity (kcal/mol)
C#Cc1ccc(NC([CH2])=O)cc1	C#Cc1ccc(NC([CH2-])=O)cc1	49.1
C#Cc1ccc([N]C(C)=O)cc1	C#Cc1ccc([N-]C(C)=O)cc1	65.7
[C]#Cc1ccc(NC(C)=O)cc1	[C-]#Cc1ccc(NC(C)=O)cc1	72.1
[C]#Cc1ccc(OC(F)(F)F)cc1	[C-]#Cc1ccc(OC(F)(F)F)cc1	78.1